# Effects of one substituent (computed, gas phase, 298.15 K, machine-learned potential, ±0.02 eV)

## Bond dissociation enthalpy

substituent,molecule,product,bond dissociation enthalpy (eV)
bromo,Brc1nc(-c2ccccc2)c[nH]1,BrC1=NC(c2ccccc2)=C[N]1 + [H],3.797
fluoro,Fc1nc(-c2ccccc2)c[nH]1,FC1=NC(c2ccccc2)=C[N]1 + [H],3.663
acetyl,CC(=O)c1nc(-c2ccccc2)c[nH]1,CC(=O)C1=NC(c2ccccc2)=C[N]1 + [H],4.194
formyl,O=Cc1nc(-c2ccccc2)c[nH]1,O=CC1=NC(c2ccccc2)=C[N]1 + [H],4.152
acetamido,CC(=O)Nc1nc(-c2ccccc2)c[nH]1,CC(=O)NC1=NC(c2ccccc2)=C[N]1 + [H],3.724
methylthio,CSc1nc(-c2ccccc2)c[nH]1,CSC1=NC(c2ccccc2)=C[N]1 + [H],3.582
methoxycarbonyl,COC(=O)c1nc(-c2ccccc2)c[nH]1,COC(=O)C1=NC(c2ccccc2)=C[N]1 + [H],4.156
nitro,O=[N+]([O-])c1nc(-c2ccccc2)c[nH]1,O=[N+]([O-])C1=NC(c2ccccc2)=C[N]1 + [H],4.073
acetoxy,CC(=O)Oc1nc(-c2ccccc2)c[nH]1,CC(=O)OC1=NC(c2ccccc2)=C[N]1 + [H],3.848
tert-butyl,CC(C)(C)c1nc(-c2ccccc2)c[nH]1,CC(C)(C)C1=NC(c2ccccc2)=C[N]1 + [H],3.820
carboxy,O=C(O)c1nc(-c2ccccc2)c[nH]1,O=C(O)C1=NC(c2ccccc2)=C[N]1 + [H],4.186
isopropyl,CC(C)c1nc(-c2ccccc2)c[nH]1,CC(C)C1=NC(c2ccccc2)=C[N]1 + [H],3.823
cyclopropyl,c1ccc(-c2c[nH]c(C3CC3)n2)cc1,C1=C(c2ccccc2)N=C(C2CC2)[N]1 + [H],3.728
trifluoromethyl,FC(F)(F)c1nc(-c2ccccc2)c[nH]1,FC(F)(F)C1=NC(c2ccccc2)=C[N]1 + [H],3.972
methylsulfonyl,CS(=O)(=O)c1nc(-c2ccccc2)c[nH]1,CS(=O)(=O)C1=NC(c2ccccc2)=C[N]1 + [H],4.094
ethynyl,C#Cc1nc(-c2ccccc2)c[nH]1,C#CC1=NC(c2ccccc2)=C[N]1 + [H],3.846
dimethylamino,CN(C)c1nc(-c2ccccc2)c[nH]1,CN(C)C1=NC(c2ccccc2)=C[N]1 + [H],3.198
methyl,Cc1nc(-c2ccccc2)c[nH]1,CC1=NC(c2ccccc2)=C[N]1 + [H],3.817
methoxy,COc1nc(-c2ccccc2)c[nH]1,COC1=NC(c2ccccc2)=C[N]1 + [H],3.596
hydroxy,Oc1nc(-c2ccccc2)c[nH]1,OC1=NC(c2ccccc2)=C[N]1 + [H],3.604
aminomethyl,NCc1nc(-c2ccccc2)c[nH]1,NCC1=NC(c2ccccc2)=C[N]1 + [H],3.902
phenyl,c1ccc(-c2c[nH]c(-c3ccccc3)n2)cc1,C1=C(c2ccccc2)N=C(c2ccccc2)[N]1 + [H],3.670
mercapto,Sc1nc(-c2ccccc2)c[nH]1,SC1=NC(c2ccccc2)=C[N]1 + [H],3.599
vinyl,C=Cc1nc(-c2ccccc2)c[nH]1,C=CC1=NC(c2ccccc2)=C[N]1 + [H],3.694
H,c1ccc(-c2c[nH]cn2)cc1,C1=NC(c2ccccc2)=C[N]1 + [H],3.927
amino,Nc1nc(-c2ccccc2)c[nH]1,NC1=NC(c2ccccc2)=C[N]1 + [H],3.340
chloro,Clc1nc(-c2ccccc2)c[nH]1,ClC1=NC(c2ccccc2)=C[N]1 + [H],3.770
hydroxymethyl,OCc1nc(-c2ccccc2)c[nH]1,OCC1=NC(c2ccccc2)=C[N]1 + [H],3.817
benzyl,c1ccc(Cc2nc(-c3ccccc3)c[nH]2)cc1,C1=C(c2ccccc2)N=C(Cc2ccccc2)[N]1 + [H],3.876
cyano,N#Cc1nc(-c2ccccc2)c[nH]1,N#CC1=NC(c2ccccc2)=C[N]1 + [H],3.912
ethyl,CCc1nc(-c2ccccc2)c[nH]1,CCC1=NC(c2ccccc2)=C[N]1 + [H],3.819
carbamoyl,NC(=O)c1nc(-c2ccccc2)c[nH]1,NC(=O)C1=NC(c2ccccc2)=C[N]1 + [H],4.210

substituent,molecule,product,bond dissociation enthalpy (eV)
peroxycarboxy,O=C(CCCCCl)OO,[CH2]CCC(=O)OO + [CH2]Cl,3.867
aminomethyl,NCCCCCCl,[CH2]CCCN + [CH2]Cl,3.845
amino,NCCCCCl,[CH2]CCN + [CH2]Cl,3.853
diazomethyl,[N-]=[N+]=CCCCCCl,[CH2]CCC=[N+]=[N-] + [CH2]Cl,3.846
acetyl,CC(=O)CCCCCl,[CH2]CCC(C)=O + [CH2]Cl,3.845
tert-butyl,CC(C)(C)CCCCCl,[CH2]CCC(C)(C)C + [CH2]Cl,3.853
acetoxy,CC(=O)OCCCCCl,[CH2]CCOC(C)=O + [CH2]Cl,3.861
cyano,N#CCCCCCl,[CH2]CCC#N + [CH2]Cl,3.865
phenyl,ClCCCCc1ccccc1,[CH2]Cl + [CH2]CCc1ccccc1,3.857
methylsulfonyl,CS(=O)(=O)CCCCCl,[CH2]CCS(C)(=O)=O + [CH2]Cl,3.894
vinyl,C=CCCCCCl,[CH2]CCC=C + [CH2]Cl,3.853
bromo,ClCCCCBr,[CH2]Cl + [CH2]CCBr,3.873
ethyl,CCCCCCCl,[CH2]CCCC + [CH2]Cl,3.844
methylsulfonyloxy,CS(=O)(=O)OCCCCCl,[CH2]CCOS(C)(=O)=O + [CH2]Cl,3.893
acetamido,CC(=O)NCCCCCl,[CH2]CCNC(C)=O + [CH2]Cl,3.900
ethynyl,C#CCCCCCl,C#CCC[CH2] + [CH2]Cl,3.866
hydroxymethyl,OCCCCCCl,[CH2]CCCO + [CH2]Cl,3.855
carboxy,O=C(O)CCCCCl,[CH2]CCC(=O)O + [CH2]Cl,3.864
formyl,O=CCCCCCl,[CH2]CCC=O + [CH2]Cl,3.859
isopropyl,CC(C)CCCCCl,[CH2]CCC(C)C + [CH2]Cl,3.847
mercapto,SCCCCCl,[CH2]CCS + [CH2]Cl,3.847
cyclopropyl,ClCCCCC1CC1,[CH2]Cl + [CH2]CCC1CC1,3.844
carbamoyl,NC(=O)CCCCCl,[CH2]CCC(N)=O + [CH2]Cl,3.878
chloro,ClCCCCCl,[CH2]Cl + [CH2]CCCl,3.873
hydroxy,OCCCCCl,[CH2]CCO + [CH2]Cl,3.865
nitro,O=[N+]([O-])CCCCCl,[CH2]CC[N+](=O)[O-] + [CH2]Cl,3.879
fluoro,FCCCCCl,[CH2]CCF + [CH2]Cl,3.862
trifluoromethyl,FC(F)(F)CCCCCl,[CH2]CCC(F)(F)F + [CH2]Cl,3.837
dimethylamino,CN(C)CCCCCl,[CH2]CCN(C)C + [CH2]Cl,3.880
dimethoxyphosphoryloxy,COP(=O)(OC)OCCCCCl,[CH2]CCOP(=O)(OC)OC + [CH2]Cl,3.922
methoxycarbonyl,COC(=O)CCCCCl,[CH2]CCC(=O)OC + [CH2]Cl,3.877
methylthio,CSCCCCCl,[CH2]CCSC + [CH2]Cl,3.862
methyl,CCCCCCl,[CH2]CCC + [CH2]Cl,3.841
benzyl,ClCCCCCc1ccccc1,[CH2]Cl + [CH2]CCCc1ccccc1,3.835
methoxy,COCCCCCl,[CH2]CCOC + [CH2]Cl,3.871
H,CCCCCl,[CH2]CC + [CH2]Cl,3.843
dimethylphosphoryl,CP(C)(=O)CCCCCl,[CH2]CCP(C)(C)=O + [CH2]Cl,3.865

## Deprotonation enthalpy

substituent,molecule,product,deprotonation enthalpy (eV)
carbamoyl,COC(=O)CCCCCC(N)=O,COC(=O)CCCC[CH-]C(N)=O,16.029
nitro,COC(=O)CCCCC[N+](=O)[O-],COC(=O)CCCC[CH-][N+](=O)[O-],15.203
methoxycarbonyl,COC(=O)CCCCCC(=O)OC,COC(=O)[CH-]CCCCC(=O)OC,15.875
carboxy,COC(=O)CCCCCC(=O)O,COC(=O)CCCC[CH-]C(=O)O,15.843
acetyl,COC(=O)CCCCCC(C)=O,COC(=O)CCCC[CH-]C(C)=O,15.642
methylsulfonyl,COC(=O)CCCCCS(C)(=O)=O,COC(=O)CCCC[CH-]S(C)(=O)=O,15.927
cyano,COC(=O)CCCCCC#N,COC(=O)CCCC[CH-]C#N,16.155
formyl,COC(=O)CCCCCC=O,COC(=O)CCCC[CH-]C=O,15.630